Computed isomers (gas phase, 298.15 K, ±0.01 eV):

C10H11NS:

{"isomer": "CC#CC/C(=N\\C)c1cccs1", "relative_enthalpy_ev": 0.000}
{"isomer": "CC#CC/C(=N/C)c1cccs1", "relative_enthalpy_ev": 0.087}

C10H11BO3:

{"isomer": "OB(O)c1cccc(/C=C/[C@H]2CO2)c1", "relative_enthalpy_ev": 0.000}
{"isomer": "OB(O)c1cccc(/C=C\\[C@H]2CO2)c1", "relative_enthalpy_ev": 0.102}

C4H5BrO3:

{"isomer": "O=C(O)C[C@H]1O[C@H]1Br", "relative_enthalpy_ev": 0.000}
{"isomer": "O=C(O)C[C@H]1O[C@@H]1Br", "relative_enthalpy_ev": 0.026}